Computed positions (Å) and forces (eV/Å, ±0.009), distorted molecules. Atoms in the order of the SMILES, hydrogens last

## COc1ccc(/C=C/O)cc1

Energy above the relaxed shape: 1.383 eV

atom x y z Fx Fy Fz
C1 1.207 -3.181 1.895 -3.345 0.979 0.827
O2 1.604 -2.495 0.762 -0.938 1.377 -0.291
C3 0.804 -1.365 0.463 3.104 -2.228 -0.746
C4 1.316 -0.744 -0.692 0.723 0.441 -0.619
C5 0.733 0.388 -1.121 -2.991 2.012 0.174
C6 -0.503 0.930 -0.440 3.924 -1.784 -0.617
C7 -1.116 2.115 -0.804 -0.663 2.775 -3.081
C8 -1.041 2.753 -2.012 2.681 -4.308 -0.197
O9 -1.778 3.735 -2.385 0.173 1.249 -4.189
C10 -0.861 0.328 0.706 -0.113 -2.286 1.776
C11 -0.213 -0.870 1.174 -2.078 0.222 1.985
H12 1.201 -2.540 2.809 0.426 -0.368 -0.503
H13 0.083 -3.478 1.795 1.835 -0.013 0.108
H14 1.835 -4.009 2.002 0.776 -1.242 0.243
H15 2.238 -1.062 -1.215 -0.759 -0.256 0.705
H16 1.064 0.973 -1.977 0.249 -0.382 0.185
H17 -1.806 2.584 -0.151 -0.628 0.139 0.911
H18 -0.408 2.350 -2.933 -1.316 0.824 2.254
H19 -2.213 4.213 -1.759 -1.678 1.557 2.976
H20 -1.688 0.649 1.323 -0.103 0.380 -0.179
H21 -0.595 -1.372 2.135 0.722 0.917 -1.720

## CC#C[C@@H]1[C@H]2[C@H](C3CCC3)[C@@H]12

Energy above the relaxed shape: 11.611 eV

atom x y z Fx Fy Fz
C1 3.953 3.650 -1.244 1.619 -2.499 -0.933
C2 2.725 2.765 -1.094 15.257 10.068 -2.978
C3 1.783 2.258 -0.872 -17.273 -7.359 1.370
C4 0.318 1.775 -0.994 20.972 -17.566 8.307
C5 0.193 0.757 0.649 -11.894 1.101 -17.687
C6 -0.919 0.078 -0.125 2.016 -6.202 2.140
C7 -1.059 -1.492 0.476 3.062 8.983 5.109
C8 -1.691 -2.430 -0.200 -6.648 -6.750 -7.481
C9 -2.448 -2.936 0.999 -1.475 -5.397 3.649
C10 -2.207 -1.636 1.614 6.457 1.390 2.790
C11 0.409 0.054 -0.938 -6.018 8.758 3.448
H12 4.076 4.651 -0.789 -1.324 -0.308 -0.693
H13 4.399 3.593 -2.371 -1.112 0.316 2.845
H14 4.656 3.102 -0.565 0.157 0.225 -0.956
H15 -0.268 2.327 -1.160 -15.185 13.084 -4.342
H16 0.806 0.778 1.260 9.999 0.008 10.512
H17 -1.924 0.465 -0.472 1.490 -0.001 0.280
H18 -0.092 -1.753 0.946 -0.300 0.132 -0.396
H19 -2.569 -1.903 -0.756 1.412 -0.777 0.098
H20 -1.264 -3.196 -0.921 -0.110 1.097 0.773
H21 -3.495 -3.286 1.231 0.341 0.456 -1.959
H22 -2.006 -3.948 1.585 0.023 2.902 -1.328
H23 -2.821 -0.822 1.637 -2.532 1.583 -0.719
H24 -1.615 -1.454 2.601 -1.323 -1.144 -1.058
H25 1.269 -0.408 -1.164 2.389 -2.101 -0.792